Bond dissociation enthalpy by substituent (computed, isolated molecules, 298.15 K, from a machine-learned potential, ±0.02 eV)

substituent: molecule | product | bond dissociation enthalpy (eV)
- acetamido: CC(=O)Nc1c[nH]c2cc(CN)ccc12 | CC(=O)NC1=C[N]c2cc(CN)ccc21 + [H] | 3.723
- acetoxy: CC(=O)Oc1c[nH]c2cc(CN)ccc12 | CC(=O)OC1=C[N]c2cc(CN)ccc21 + [H] | 3.835
- ethyl: CCc1c[nH]c2cc(CN)ccc12 | CCC1=C[N]c2cc(CN)ccc21 + [H] | 3.885
- carbamoyl: NCc1ccc2c(C(N)=O)c[nH]c2c1 | NCc1ccc2c(c1)[N]C=C2C(N)=O + [H] | 4.017
- methoxycarbonyl: COC(=O)c1c[nH]c2cc(CN)ccc12 | COC(=O)C1=C[N]c2cc(CN)ccc21 + [H] | 4.061